# Calculated conformers (isolated molecules, atoms numbered as in the SMILES, hydrogens last, ±0.004 eV)

## N#C/C(=N/O)n1cc(OC(F)(F)F)nn1

conformer: shape | relative energy (eV)
1: C3-N4-O5-H16 -180°; C2-C3-N6-C7 -180°; C7-C8-O9-C10 1°; C8-O9-C10-F11 -60° | 0.000
2: C3-N4-O5-H16 0°; C2-C3-N6-C7 0°; C7-C8-O9-C10 179°; C8-O9-C10-F11 -61°; hydrogen bond O5-H···N15 1.76 Å | 0.019
3: C3-N4-O5-H16 -180°; C2-C3-N6-C7 -180°; C7-C8-O9-C10 -179°; C8-O9-C10-F11 180° | 0.027
4: C3-N4-O5-H16 -180°; C2-C3-N6-C7 0°; C7-C8-O9-C10 0°; C8-O9-C10-F11 -60° | 0.131
5: C3-N4-O5-H16 180°; C2-C3-N6-C7 -1°; C7-C8-O9-C10 -179°; C8-O9-C10-F11 180° | 0.156

## N#C/C(=N\O)n1cc(OC(F)(F)F)nn1

1: C3-N4-O5-H16 180°; C2-C3-N6-C7 -180°; C7-C8-O9-C10 1°; C8-O9-C10-F11 180° | 0.000
2: C3-N4-O5-H16 180°; C2-C3-N6-C7 179°; C7-C8-O9-C10 76°; C8-O9-C10-F11 176° | 0.002
3: C3-N4-O5-H16 180°; C2-C3-N6-C7 180°; C7-C8-O9-C10 -179°; C8-O9-C10-F11 -62° | 0.026
4: C3-N4-O5-H16 180°; C2-C3-N6-C7 0°; C7-C8-O9-C10 -32°; C8-O9-C10-F11 63° | 0.110
5: C3-N4-O5-H16 -180°; C2-C3-N6-C7 -1°; C7-C8-O9-C10 -179°; C8-O9-C10-F11 -62° | 0.131